**Calculated geometry and vibrations (isolated molecules, Å, at the energy minimum)**

**N[C@H]1C[C@H](C(=O)CO)CO1, C6H11NO3**

Harmonic vibrations (cm^-1): 11, 31, 112, 192, 200, 236, 284, 344, 361, 387, 437, 514, 566, 600, 639, 731, 823, 852, 878, 934, 945, 982, 1024, 1048, 1079, 1104, 1119, 1156, 1184, 1200, 1253, 1260, 1299, 1304, 1314, 1328, 1359, 1380, 1404, 1457, 1462, 1488, 1489, 1519, 1672, 1767, 2999, 3004, 3028, 3030, 3072, 3082, 3128, 3141, 3516, 3608, 3716
Zero-point energy: 466.9 kJ/mol
Entropy at 298.15 K (vibrations below 60 cm^-1 counted as 60): 412.0 J/(mol K)
Rotational constants (GHz): 3.747, 0.651, 0.615

21
C6H11NO3
N 1.9550 -2.7293 0.1070
H 0.0490 -1.7767 -1.2507
H -0.7871 3.5415 -1.1062
H 1.2012 -3.4009 0.0455
H -0.8925 -0.1550 2.1408
O 0.4738 1.9859 -0.7764
C -0.5227 -0.0565 -0.0468
H 0.5995 0.6928 1.6605
C 1.4424 -1.4277 0.3495
C -1.8751 2.0735 -0.5951
H 2.5747 -3.0195 0.8497
O -1.7361 3.4081 -0.9763
O 0.6243 -1.3681 1.5305
C 0.5227 -0.9248 -0.7653
H -2.4985 1.5226 -1.3084
C -0.5405 1.3752 -0.5092
H 1.0799 -0.3637 -1.5106
H 2.2830 -0.7413 0.4881
C -0.0681 -0.1459 1.4331
H -1.5206 -0.4831 -0.1429
H -2.3641 1.9930 0.3832

**N[C@H]1C[C@@H](C(=O)CO)CO1, C6H11NO3**

Harmonic vibrations (cm^-1): 22, 85, 120, 179, 217, 240, 312, 356, 380, 418, 426, 488, 568, 655, 713, 777, 821, 843, 887, 920, 934, 976, 1002, 1050, 1074, 1083, 1113, 1140, 1162, 1177, 1253, 1259, 1273, 1290, 1308, 1329, 1359, 1384, 1406, 1437, 1461, 1488, 1494, 1524, 1676, 1762, 3000, 3030, 3038, 3081, 3089, 3114, 3126, 3144, 3499, 3599, 3726
Zero-point energy: 468.3 kJ/mol
Entropy at 298.15 K (vibrations below 60 cm^-1 counted as 60): 405.8 J/(mol K)
Rotational constants (GHz): 2.894, 0.793, 0.741

21
C6H11NO3
O 0.3370 -0.5358 -2.2967
H -2.0816 0.1612 -1.1604
N -0.0079 -2.4112 -0.8046
H -0.5158 1.7173 -0.4962
H 0.5583 -2.0694 -0.0372
H 0.5633 -2.9960 -1.3984
C 0.0097 1.6856 2.0442
H 0.4738 2.6008 1.6574
H -1.0740 1.8468 2.0231
H -1.6603 -0.8037 0.2613
O 0.4493 1.4050 3.3372
C 0.3337 0.5712 1.0831
C -1.2664 -0.3273 -0.6336
H -1.2628 -1.7537 -2.3016
H 1.7822 -0.1486 -0.8624
C 0.9457 0.3408 -1.3671
H 1.3130 1.2050 -1.9135
O 0.9462 -0.4020 1.4776
C -0.5883 -1.3386 -1.5570
H 0.8928 0.5481 3.2820
C -0.1481 0.7047 -0.3371